# Calculated bond dissociation enthalpy by substituent (isolated molecules, 298.15 K, ±0.02 eV)

substituent: molecule | product | bond dissociation enthalpy (eV)
tert-butyl: CC(C)(C)c1ccc(C(F)(F)F)nn1 | CC(C)(C)c1c[c]c(C(F)(F)F)nn1 + [H] | 4.856
dimethylamino: CN(C)c1ccc(C(F)(F)F)nn1 | CN(C)c1c[c]c(C(F)(F)F)nn1 + [H] | 4.871
isopropyl: CC(C)c1ccc(C(F)(F)F)nn1 | CC(C)c1c[c]c(C(F)(F)F)nn1 + [H] | 4.875
methyl: Cc1ccc(C(F)(F)F)nn1 | Cc1c[c]c(C(F)(F)F)nn1 + [H] | 4.876
aminomethyl: NCc1ccc(C(F)(F)F)nn1 | NCc1c[c]c(C(F)(F)F)nn1 + [H] | 4.879
cyclopropyl: FC(F)(F)c1ccc(C2CC2)nn1 | FC(F)(F)c1[c]cc(C2CC2)nn1 + [H] | 4.884
phenyl: FC(F)(F)c1ccc(-c2ccccc2)nn1 | FC(F)(F)c1[c]cc(-c2ccccc2)nn1 + [H] | 4.887
H: FC(F)(F)c1cccnn1 | FC(F)(F)c1[c]ccnn1 + [H] | 4.892
amino: Nc1ccc(C(F)(F)F)nn1 | Nc1c[c]c(C(F)(F)F)nn1 + [H] | 4.893
bromo: FC(F)(F)c1ccc(Br)nn1 | FC(F)(F)c1[c]cc(Br)nn1 + [H] | 4.901
acetyl: CC(=O)c1ccc(C(F)(F)F)nn1 | CC(=O)c1c[c]c(C(F)(F)F)nn1 + [H] | 4.905
mercapto: FC(F)(F)c1ccc(S)nn1 | FC(F)(F)c1[c]cc(S)nn1 + [H] | 4.907
hydroxymethyl: OCc1ccc(C(F)(F)F)nn1 | OCc1c[c]c(C(F)(F)F)nn1 + [H] | 4.907
methoxycarbonyl: COC(=O)c1ccc(C(F)(F)F)nn1 | COC(=O)c1c[c]c(C(F)(F)F)nn1 + [H] | 4.910
chloro: FC(F)(F)c1ccc(Cl)nn1 | FC(F)(F)c1[c]cc(Cl)nn1 + [H] | 4.915
acetoxy: CC(=O)Oc1ccc(C(F)(F)F)nn1 | CC(=O)Oc1c[c]c(C(F)(F)F)nn1 + [H] | 4.917
formyl: O=Cc1ccc(C(F)(F)F)nn1 | O=Cc1c[c]c(C(F)(F)F)nn1 + [H] | 4.917
fluoro: Fc1ccc(C(F)(F)F)nn1 | Fc1c[c]c(C(F)(F)F)nn1 + [H] | 4.927
cyano: N#Cc1ccc(C(F)(F)F)nn1 | N#Cc1c[c]c(C(F)(F)F)nn1 + [H] | 4.934
trifluoromethyl: FC(F)(F)c1ccc(C(F)(F)F)nn1 | FC(F)(F)c1[c]cc(C(F)(F)F)nn1 + [H] | 4.938

hydroxy: C=CCCCCO | C=C[CH]CCCO + [H] | 3.661
methylsulfonyl: C=CCCCCS(C)(=O)=O | C=C[CH]CCCS(C)(=O)=O + [H] | 3.666
carbamoyl: C=CCCCCC(N)=O | C=C[CH]CCCC(N)=O + [H] | 3.670
nitro: C=CCCCC[N+](=O)[O-] | C=C[CH]CCC[N+](=O)[O-] + [H] | 3.689
amino: C=CCCCCN | C=C[CH]CCCN + [H] | 3.689
aminomethyl: C=CCCCCCN | C=C[CH]CCCCN + [H] | 3.690
mercapto: C=CCCCCS | C=C[CH]CCCS + [H] | 3.691
acetyl: C=CCCCCC(C)=O | C=C[CH]CCCC(C)=O + [H] | 3.694
dimethylamino: C=CCCCCN(C)C | C=C[CH]CCCN(C)C + [H] | 3.695
isopropyl: C=CCCCCC(C)C | C=C[CH]CCCC(C)C + [H] | 3.695
cyclopropyl: C=CCCCCC1CC1 | C=C[CH]CCCC1CC1 + [H] | 3.698
H: C=CCCCC | C=C[CH]CCC + [H] | 3.699
ethynyl: C#CCCCCC=C | C#CCCC[CH]C=C + [H] | 3.703
bromo: C=CCCCCBr | C=C[CH]CCCBr + [H] | 3.703
methoxycarbonyl: C=CCCCCC(=O)OC | C=C[CH]CCCC(=O)OC + [H] | 3.704
methylthio: C=CCCCCSC | C=C[CH]CCCSC + [H] | 3.706
cyano: C=CCCCCC#N | C=C[CH]CCCC#N + [H] | 3.707
acetamido: C=CCCCCNC(C)=O | C=C[CH]CCCNC(C)=O + [H] | 3.710
acetoxy: C=CCCCCOC(C)=O | C=C[CH]CCCOC(C)=O + [H] | 3.714
ethyl: C=CCCCCCC | C=C[CH]CCCCC + [H] | 3.733

phenyl: O=C(CC1CC1)c1cccc(-c2ccccc2)c1 | O=C([CH]C1CC1)c1cccc(-c2ccccc2)c1 + [H] | 3.795
trifluoromethyl: O=C(CC1CC1)c1cccc(C(F)(F)F)c1 | O=C([CH]C1CC1)c1cccc(C(F)(F)F)c1 + [H] | 3.795
methoxycarbonyl: COC(=O)c1cccc(C(=O)CC2CC2)c1 | COC(=O)c1cccc(C(=O)[CH]C2CC2)c1 + [H] | 3.797
ethynyl: C#Cc1cccc(C(=O)CC2CC2)c1 | C#Cc1cccc(C(=O)[CH]C2CC2)c1 + [H] | 3.803
mercapto: O=C(CC1CC1)c1cccc(S)c1 | O=C([CH]C1CC1)c1cccc(S)c1 + [H] | 3.803
cyano: N#Cc1cccc(C(=O)CC2CC2)c1 | N#Cc1cccc(C(=O)[CH]C2CC2)c1 + [H] | 3.804
acetamido: CC(=O)Nc1cccc(C(=O)CC2CC2)c1 | CC(=O)Nc1cccc(C(=O)[CH]C2CC2)c1 + [H] | 3.806
methylthio: CSc1cccc(C(=O)CC2CC2)c1 | CSc1cccc(C(=O)[CH]C2CC2)c1 + [H] | 3.807
hydroxy: O=C(CC1CC1)c1cccc(O)c1 | O=C([CH]C1CC1)c1cccc(O)c1 + [H] | 3.807
amino: Nc1cccc(C(=O)CC2CC2)c1 | Nc1cccc(C(=O)[CH]C2CC2)c1 + [H] | 3.810
dimethylamino: CN(C)c1cccc(C(=O)CC2CC2)c1 | CN(C)c1cccc(C(=O)[CH]C2CC2)c1 + [H] | 3.811
methyl: Cc1cccc(C(=O)CC2CC2)c1 | Cc1cccc(C(=O)[CH]C2CC2)c1 + [H] | 3.811
H: O=C(CC1CC1)c1ccccc1 | O=C([CH]C1CC1)c1ccccc1 + [H] | 3.811
aminomethyl: NCc1cccc(C(=O)CC2CC2)c1 | NCc1cccc(C(=O)[CH]C2CC2)c1 + [H] | 3.816
acetyl: CC(=O)c1cccc(C(=O)CC2CC2)c1 | CC(=O)c1cccc(C(=O)[CH]C2CC2)c1 + [H] | 3.825
carboxy: O=C(O)c1cccc(C(=O)CC2CC2)c1 | O=C(O)c1cccc(C(=O)[CH]C2CC2)c1 + [H] | 3.827
chloro: O=C(CC1CC1)c1cccc(Cl)c1 | O=C([CH]C1CC1)c1cccc(Cl)c1 + [H] | 3.829
acetoxy: CC(=O)Oc1cccc(C(=O)CC2CC2)c1 | CC(=O)Oc1cccc(C(=O)[CH]C2CC2)c1 + [H] | 3.841
methoxy: COc1cccc(C(=O)CC2CC2)c1 | COc1cccc(C(=O)[CH]C2CC2)c1 + [H] | 3.844
carbamoyl: NC(=O)c1cccc(C(=O)CC2CC2)c1 | NC(=O)c1cccc(C(=O)[CH]C2CC2)c1 + [H] | 3.866